**Calculated bonds broken and formed (isolated molecules, 298.15 K, bond dissociation enthalpies in kcal/mol, from a machine-learned potential, ±0.5 kcal/mol)**

COC(=O)CC(C)Cl + BrBr (bromine) → Br (hydrogen bromide) + COC(=O)CC(C)(Cl)Br: ΔH -7.8 kcal/mol
  broken: H-C in COC(=O)CC(C)Cl 97.3, Br-Br in BrBr (bromine) 46.0
  formed: H-Br in Br (hydrogen bromide) 87.2, C-Br in COC(=O)CC(C)(Cl)Br 63.9